## Geometry of CS(=O)(=O)[C@H]1CCC[C@](CCO)(CN[C@@H]2CCN2)C1, C13H26N2O3S, calculated (gas phase, Å, at the energy minimum)

45
CS(=O)(=O)[C@H]1CCC[C@](CCO)(CN[C@@H]2CCN2)C1 C13H26N2O3S
H -0.233 2.336 1.541
H 0.781 3.247 -0.448
H 3.255 -1.387 3.732
H -2.093 -0.206 -0.278
H 1.116 -0.719 3.222
S 3.635 -0.256 1.683
H -1.558 -1.160 -2.953
H 1.670 -1.148 0.853
C 1.896 -0.167 1.278
H -0.822 4.031 -1.965
O -1.631 2.296 -2.576
C 1.030 0.097 2.504
N -1.769 -2.595 -1.352
H 1.385 1.007 2.993
H -1.613 1.556 0.809
H 3.358 -2.512 2.332
C -1.023 3.045 -1.547
H -1.863 1.438 -2.179
C -0.565 1.405 1.071
H -4.037 -1.324 -2.945
H 4.830 -1.742 2.977
H -0.795 -0.668 1.657
C 0.298 2.469 -1.049
C -2.015 -1.263 -1.964
H -3.631 -3.700 -1.194
H -1.038 0.480 2.959
C -3.506 -1.607 -2.043
H 0.940 2.298 -1.918
H -0.958 -3.091 -1.701
H -2.987 -3.579 -2.847
C 1.738 0.934 0.226
C -3.070 -3.074 -1.883
C -0.195 -0.036 -0.995
H 0.262 0.011 -1.987
C -0.426 0.271 2.081
C 0.277 1.189 -0.192
O 4.002 0.934 2.398
N -1.645 -0.114 -1.184
C 3.764 -1.620 2.802
H 2.145 1.858 0.644
H 2.337 0.689 -0.654
O 4.342 -0.617 0.486
H -4.039 -1.240 -1.167
H -1.714 3.191 -0.709
H 0.163 -0.956 -0.521

Rotational constants (GHz): 0.502, 0.191, 0.161